Deprotonation enthalpies (calculated, gas phase, 298.15 K, from a machine-learned potential, ±0.4 kcal/mol)

CCC1CC1CCO:

ion formed: atom, deprotonation enthalpy (kcal/mol)
CCC1CC1CC[O-]: O, 374.6

CCC1CC1CN:

CCC1CC1C[NH-]: N, 395.6